Calculated reaction enthalpies from bond strengths (isolated molecules, 298.15 K, bond dissociation enthalpies in kJ/mol, from a machine-learned potential, ±2 kJ/mol):

FC1CCCCC1Cl + F (hydrogen fluoride) -> FC1CCC(F)C(Cl)C1 + [H][H] (hydrogen)
Broken: C-H in FC1CCCCC1Cl 415.5, F-H in F (hydrogen fluoride) 570.3
Formed: C-F in FC1CCC(F)C(Cl)C1 481.1, H-H in [H][H] (hydrogen) 435.4
ΔH = 985.8 - 916.5 = 69.3 kJ/mol